Calculated positions (Å), relaxed molecules. Atoms in no particular order

atom x y z
C1 0.866 1.177 -1.794
C2 -0.053 -0.814 1.968
H3 1.935 1.228 -1.946
C4 0.070 2.455 -1.961
H5 0.459 1.549 -3.944
B6 -1.508 -1.333 2.398
C7 0.797 -1.539 0.949
H8 0.185 -2.265 0.418
O9 -0.796 0.089 -0.519
H10 1.567 -2.087 1.498
H11 2.088 -1.055 -0.734
H12 -2.852 -2.717 2.261
H13 0.630 3.348 -2.189
H14 -0.932 0.802 -3.008
O15 -2.225 -0.556 3.241
C16 1.439 -0.555 -0.012
H17 -1.707 0.228 3.455
O18 0.353 0.212 2.499
H19 2.060 0.163 0.528
O20 -1.969 -2.521 1.939
C21 -0.030 1.394 -2.995
H22 -0.764 2.568 -1.285
C23 0.388 0.228 -0.763

Bonds of each atom but hydrogen, with their lengths:
C1: H3 1.081, C4 1.515, C21 1.514, C23 1.481
C2: B6 1.604, C7 1.512, O18 1.225
C4: C1 1.515, H13 1.078, C21 1.485, H22 1.079
B6: C2 1.604, O15 1.352, O20 1.354
C7: C2 1.512, H8 1.088, H10 1.093, C16 1.518
O9: C23 1.217
O15: B6 1.352, H17 0.964
C16: C7 1.518, H11 1.092, H19 1.092, C23 1.511
O18: C2 1.225
O20: B6 1.354, H12 0.960
C21: C1 1.514, C4 1.485, H5 1.079, H14 1.079
C23: C1 1.481, O9 1.217, C16 1.511

Double bonds: C2=O18, O9=C23

SMILES: O=C(CCC(=O)C1CC1)B(O)O

Atoms in the order of the SMILES: O18, C2, C7, C16, C23, O9, C1, C4, C21, B6, O15, O20


atom x y z
C1 1.153 0.648 2.377
H2 1.020 -0.923 -2.899
H3 -0.941 1.242 2.289
H4 0.158 -2.448 -3.105
H5 0.189 0.798 -1.076
C6 -0.764 -1.092 -1.685
H7 1.781 0.313 4.455
C8 0.458 -1.697 -2.373
C9 -0.586 -0.137 0.629
H10 0.902 2.772 1.850
C11 1.169 0.972 3.815
H12 -2.594 -0.064 -2.244
C13 -1.705 -0.475 -2.718
C14 -0.164 0.865 1.634
H15 1.515 1.721 0.475
H16 -1.296 -1.886 -1.156
C17 0.966 1.792 1.401
H18 -2.015 -1.218 -3.452
H19 -1.137 -0.991 1.013
H20 -1.203 0.333 -3.253
H21 1.759 -0.187 2.058
O22 0.553 1.894 4.303
H23 1.124 -2.167 -1.651
C24 -0.344 -0.063 -0.681

Bonds of each atom but hydrogen, with their lengths:
C1: C11 1.474, C14 1.528, C17 1.515, H21 1.080
C6: C8 1.527, C13 1.528, H16 1.092, C24 1.498
C8: H2 1.092, H4 1.091, C6 1.527, H23 1.089
C9: C14 1.481, H19 1.086, C24 1.334
C11: C1 1.474, H7 1.104, O22 1.211
C13: C6 1.528, H12 1.088, H18 1.089, H20 1.091
C14: C1 1.528, H3 1.084, C9 1.481, C17 1.480
C17: C1 1.515, H10 1.080, C14 1.480, H15 1.079
O22: C11 1.211
C24: H5 1.087, C6 1.498, C9 1.334

Double bonds: C9=C24, C11=O22

C24=C9 E: C6 and C14 on opposite sides

SMILES: CC(C)/C=C/[C@@H]1C[C@H]1C=O

Atoms in the order of the SMILES: C13, C6, C8, C24, C9, C14, C17, C1, C11, O22


atom x y z
H1 -2.664 0.596 1.374
H2 -0.085 -1.503 -3.916
C3 -1.605 0.688 1.167
C4 0.742 0.821 1.977
C5 -1.199 1.002 -0.065
H6 1.281 -1.902 -2.856
Si7 -0.689 -1.432 2.681
C8 0.505 0.127 -2.692
H9 0.218 -1.730 3.809
C10 1.154 1.134 0.746
H11 0.391 2.024 -1.042
H12 -2.057 -1.861 3.033
O13 0.148 1.155 -3.241
C14 0.832 -1.123 -3.470
N15 0.644 0.031 -1.341
H16 -0.235 -2.165 1.482
H17 1.451 0.838 2.797
H18 1.511 -0.860 -4.276
H19 0.802 -0.873 -0.931
C20 -0.661 0.418 2.294
H21 2.188 1.401 0.571
C22 0.249 1.119 -0.449
H23 -1.919 1.167 -0.856
H24 -1.002 0.924 3.203

Bonds of each atom but hydrogen, with their lengths:
C3: H1 1.083, C5 1.335, C20 1.495
C4: C10 1.335, H17 1.084, C20 1.494
C5: C3 1.335, C22 1.503, H23 1.082
Si7: H9 1.478, H12 1.476, H16 1.477, C20 1.890
C8: O13 1.219, C14 1.508, N15 1.362
C10: C4 1.335, H21 1.082, C22 1.499
O13: C8 1.219
C14: H2 1.088, H6 1.089, C8 1.508, H18 1.086
N15: C8 1.362, H19 1.005, C22 1.461
C20: C3 1.495, C4 1.494, Si7 1.890, H24 1.095
C22: C5 1.503, C10 1.499, H11 1.091, N15 1.461

Double bonds: C3=C5, C4=C10, C8=O13

C20 [C@@H]: H24, Si7, C4 clockwise seen from C3

SMILES: CC(=O)N[C@H]1C=C[C@@H]([SiH3])C=C1

Atoms in the order of the SMILES: C14, C8, O13, N15, C22, C5, C3, C20, Si7, C4, C10


atom x y z
H1 0.328 1.476 -1.290
H2 -0.517 0.317 2.472
C3 -0.456 0.778 -0.969
O4 -2.022 2.460 -1.546
C5 -0.047 -0.631 -1.283
H6 -1.209 1.898 0.794
H7 -0.094 -0.934 -2.319
H8 2.328 -0.654 3.051
Si9 2.232 -0.946 1.605
C10 -0.318 0.106 1.428
H11 0.631 -2.498 -0.637
H12 -2.794 2.634 -2.099
C13 0.343 -1.496 -0.345
H14 2.808 0.174 0.838
H15 0.029 -1.981 1.709
C16 -1.674 1.175 -1.781
C17 -0.702 0.987 0.504
O18 -2.268 0.477 -2.556
C19 0.421 -1.154 1.109
H20 2.981 -2.186 1.312

Bonds of each atom but hydrogen, with their lengths:
C3: H1 1.098, C5 1.500, C16 1.517, C17 1.508
O4: H12 0.965, C16 1.352
C5: C3 1.500, H7 1.080, C13 1.334
Si9: H8 1.478, H14 1.475, C19 1.889, H20 1.478
C10: H2 1.084, C17 1.333, C19 1.495
C13: C5 1.334, H11 1.083, C19 1.496
C16: C3 1.517, O4 1.352, O18 1.200
C17: C3 1.508, H6 1.082, C10 1.333
O18: C16 1.200
C19: Si9 1.889, C10 1.495, C13 1.496, H15 1.094

Double bonds: C5=C13, C10=C17, C16=O18

C19 [C@H]: H15, Si9, C13 anticlockwise seen from C10

SMILES: O=C(O)[C@H]1C=C[C@H]([SiH3])C=C1

Atoms in the order of the SMILES: O18, C16, O4, C3, C17, C10, C19, Si9, C13, C5


atom x y z
C1 -0.184 -0.446 -1.766
H2 -1.547 -0.137 -0.110
C3 -1.007 0.445 -0.852
O4 -0.359 0.316 1.750
F5 -1.098 -1.174 -2.517
C6 0.148 1.175 1.080
H7 0.406 0.166 -2.449
H8 -0.473 -1.893 0.921
H9 -1.709 1.013 -1.459
H10 1.304 2.058 2.622
H11 0.861 3.171 1.298
H12 0.515 -3.300 0.480
C13 1.172 2.160 1.551
H14 2.112 1.961 1.040
C15 -0.095 -2.487 0.094
H16 -0.904 -2.905 -0.498
S17 0.999 -1.513 -0.960
O18 -0.143 1.387 -0.225

Bonds of each atom but hydrogen, with their lengths:
C1: C3 1.519, F5 1.389, H7 1.090, S17 1.785
C3: C1 1.519, H2 1.087, H9 1.088, O18 1.424
O4: C6 1.202
F5: C1 1.389
C6: O4 1.202, C13 1.497, O18 1.354
C13: C6 1.497, H10 1.084, H11 1.088, H14 1.088
C15: H8 1.086, H12 1.087, H16 1.086, S17 1.805
S17: C1 1.785, C15 1.805
O18: C3 1.424, C6 1.354

Double bond: O4=C6

C1 [C@@H]: H7, F5, C3 clockwise seen from S17

SMILES: CS[C@@H](F)COC(C)=O

Atoms in the order of the SMILES: C15, S17, C1, F5, C3, O18, C6, C13, O4


atom x y z
H1 0.034 0.410 1.817
H2 5.518 3.313 -1.181
C3 4.896 3.311 -0.288
C4 -0.308 -3.024 0.391
C5 2.551 2.143 -0.791
C6 -3.327 0.684 1.918
H7 -1.755 1.708 2.949
C8 1.119 0.386 -1.700
Cl9 -4.580 1.595 2.694
H10 0.410 2.068 -0.674
H11 -0.220 -3.190 1.458
H12 5.431 2.777 0.496
H13 0.724 -1.173 0.286
H14 -0.395 -0.322 -3.030
C15 3.610 2.677 -0.557
C16 -3.674 -0.295 0.991
H17 -0.523 -5.060 -0.064
H18 -0.569 -3.891 -1.505
C19 -2.002 0.942 2.228
H20 -2.920 -1.792 -0.346
O21 -0.362 -1.521 -1.434
C22 1.284 1.541 -1.044
H23 -1.008 0.450 -1.560
C24 -2.669 -1.025 0.373
C25 -1.327 -0.780 0.667
H26 -4.714 -0.478 0.767
C27 -0.229 -0.206 -1.960
C28 -0.245 -1.584 -0.025
H29 4.757 4.341 0.035
C30 -0.479 -4.048 -0.441
C31 -1.006 0.206 1.592
H32 1.981 -0.162 -2.061

Bonds of each atom but hydrogen, with their lengths:
C3: H2 1.088, H12 1.089, C15 1.459, H29 1.088
C4: H11 1.083, C28 1.500, C30 1.330
C5: C15 1.209, C22 1.425
C6: Cl9 1.733, C16 1.392, C19 1.385
C8: C22 1.339, C27 1.495, H32 1.083
Cl9: C6 1.733
C15: C3 1.459, C5 1.209
C16: C6 1.392, C24 1.387, H26 1.079
C19: C6 1.385, H7 1.081, C31 1.392
O21: C27 1.423, C28 1.415
C22: C5 1.425, C8 1.339, H10 1.086
C24: C16 1.387, H20 1.081, C25 1.396
C25: C24 1.396, C28 1.515, C31 1.390
C27: C8 1.495, H14 1.089, O21 1.423, H23 1.094
C28: C4 1.500, H13 1.098, O21 1.415, C25 1.515
C30: C4 1.330, H17 1.081, H18 1.079
C31: H1 1.083, C19 1.392, C25 1.390

Double bonds: C4=C30, C8=C22
Triple bond: C5#C15
Aromatic bonds: C6:C16, C6:C19, C16:C24, C19:C31, C24:C25, C25:C31

C28 [C@@H]: H13, O21, C25 clockwise seen from C4
C8=C22 E: C27 and C5 on opposite sides

SMILES: C=C[C@@H](OC/C=C/C#CC)c1ccc(Cl)cc1

Atoms in the order of the SMILES: C30, C4, C28, O21, C27, C8, C22, C5, C15, C3, C25, C31, C19, C6, Cl9, C16, C24


atom x y z
H1 -0.374 0.972 -0.819
H2 -1.768 1.017 1.165
H3 1.505 1.432 -4.329
H4 1.549 -1.466 -1.042
C5 -1.266 -0.072 3.001
C6 -1.288 0.123 1.548
C7 0.106 0.057 -0.488
O8 -2.191 -0.793 2.191
H9 2.309 -0.478 -3.085
C10 -0.266 -0.481 0.683
H11 0.186 -1.400 1.036
C12 1.115 -0.522 -1.349
C13 1.554 0.021 -2.495
S14 1.013 1.579 -3.097
H15 -0.477 -0.671 3.438
H16 -1.705 0.682 3.642

Bonds of each atom but hydrogen, with their lengths:
C5: C6 1.466, O8 1.425, H15 1.083, H16 1.083
C6: H2 1.085, C5 1.466, O8 1.438, C10 1.469
C7: H1 1.085, C10 1.341, C12 1.447
O8: C5 1.425, C6 1.438
C10: C6 1.469, C7 1.341, H11 1.083
C12: H4 1.083, C7 1.447, C13 1.342
C13: H9 1.080, C12 1.342, S14 1.756
S14: H3 1.335, C13 1.756

Double bonds: C7=C10, C12=C13

C13=C12 Z: S14 and C7 on the same side
C7=C10 E: C12 and C6 on opposite sides

SMILES: S/C=C\C=C\[C@@H]1CO1

Atoms in the order of the SMILES: S14, C13, C12, C7, C10, C6, C5, O8


atom x y z
O1 -0.936 0.906 -1.176
H2 -0.573 -0.873 2.057
C3 -2.692 0.185 0.221
H4 -1.158 -0.396 3.664
H5 1.528 -1.708 -2.491
C6 -1.461 -0.657 2.651
H7 2.957 0.289 -2.419
C8 -1.432 -0.152 -0.492
H9 -3.319 -0.704 0.253
H10 1.166 0.167 0.057
H11 -1.506 2.821 1.187
H12 3.485 -0.112 -0.783
P13 -2.458 0.731 1.989
O14 -0.879 -1.226 -0.467
C15 1.483 0.612 -0.883
H16 3.180 -2.155 -2.080
C17 2.647 -0.167 -1.478
H18 0.937 -2.136 -0.437
H19 -2.074 -1.555 2.705
C20 -1.144 1.999 1.804
O21 1.883 -2.282 -0.533
H22 -0.226 1.606 1.367
H23 1.770 1.645 -0.669
O24 0.347 0.714 -3.005
H25 -0.917 2.394 2.793
C26 2.298 -1.629 -1.720
H27 -3.221 0.982 -0.298
C28 0.313 0.699 -1.819

Bonds of each atom but hydrogen, with their lengths:
O1: C8 1.354, C28 1.420
C3: C8 1.486, H9 1.088, P13 1.865, H27 1.088
C6: H2 1.090, H4 1.089, P13 1.833, H19 1.089
C8: O1 1.354, C3 1.486, O14 1.208
P13: C3 1.865, C6 1.833, C20 1.835
O14: C8 1.208
C15: H10 1.087, C17 1.522, H23 1.093, C28 1.501
C17: H7 1.091, H12 1.090, C15 1.522, C26 1.522
C20: H11 1.090, P13 1.835, H22 1.090, H25 1.089
O21: H18 0.962, C26 1.417
O24: C28 1.187
C26: H5 1.093, H16 1.088, C17 1.522, O21 1.417
C28: O1 1.420, C15 1.501, O24 1.187

Double bonds: C8=O14, O24=C28

SMILES: CP(C)CC(=O)OC(=O)CCCO

Atoms in the order of the SMILES: C20, P13, C6, C3, C8, O14, O1, C28, O24, C15, C17, C26, O21